Conformers, calculated (gas phase, atoms numbered as in the SMILES, hydrogens last, ±0.1 kcal/mol)

CS(=O)(=O)COCC(N)=O

| conformer | shape | relative energy (kcal/mol) |
| --- | --- | --- |
| 1 | C1-S2-C5-O6 59°; S2-C5-O6-C7 146°; C5-O6-C7-C8 -78°; O6-C7-C8-N9 -10°; C7-C8-N9-H18 180°; hydrogen bond N9-H···O4 2.07 Å | 0.00 |
| 2 | C1-S2-C5-O6 59°; S2-C5-O6-C7 84°; C5-O6-C7-C8 167°; O6-C7-C8-N9 -4°; C7-C8-N9-H18 -180° | 1.41 |
| 3 | C1-S2-C5-O6 -59°; S2-C5-O6-C7 -87°; C5-O6-C7-C8 -84°; O6-C7-C8-N9 -10°; C7-C8-N9-H18 -13° | 1.73 |
| 4 | C1-S2-C5-O6 -63°; S2-C5-O6-C7 -178°; C5-O6-C7-C8 166°; O6-C7-C8-N9 -14°; C7-C8-N9-H18 0° | 2.70 |

C=Cc1cccc(/C=C/CC(N)=O)c1

| conformer | shape | relative energy (kcal/mol) |
| --- | --- | --- |
| 1 | C1-C2-C3-C4 -179°; C6-C7-C8-C9 3°; C8-C9-C10-C11 112°; C9-C10-C11-N12 -29°; C10-C11-N12-H25 -175° | 0.00 |
| 2 | C1-C2-C3-C4 2°; C6-C7-C8-C9 -169°; C8-C9-C10-C11 -109°; C9-C10-C11-N12 27°; C10-C11-N12-H25 -3° | 0.01 |
| 3 | C1-C2-C3-C4 -177°; C6-C7-C8-C9 -164°; C8-C9-C10-C11 110°; C9-C10-C11-N12 -29°; C10-C11-N12-H25 0° | 0.13 |
| 4 | C1-C2-C3-C4 -174°; C6-C7-C8-C9 -164°; C8-C9-C10-C11 -111°; C9-C10-C11-N12 32°; C10-C11-N12-H25 -7° | 0.15 |

C=Cc1cccc(/C=C\CC(N)=O)c1

| conformer | shape | relative energy (kcal/mol) |
| --- | --- | --- |
| 1 | C1-C2-C3-C4 174°; C6-C7-C8-C9 -141°; C8-C9-C10-C11 -105°; C9-C10-C11-N12 -85°; C10-C11-N12-H25 3° | 0.00 |
| 2 | C1-C2-C3-C4 -180°; C6-C7-C8-C9 -125°; C8-C9-C10-C11 102°; C9-C10-C11-N12 -78°; C10-C11-N12-H25 12° | 1.68 |
| 3 | C1-C2-C3-C4 169°; C6-C7-C8-C9 -126°; C8-C9-C10-C11 101°; C9-C10-C11-N12 -84°; C10-C11-N12-H25 12° | 1.68 |
| 4 | C1-C2-C3-C4 9°; C6-C7-C8-C9 57°; C8-C9-C10-C11 99°; C9-C10-C11-N12 -80°; C10-C11-N12-H25 11° | 1.75 |
| 5 | C1-C2-C3-C4 -1°; C6-C7-C8-C9 -46°; C8-C9-C10-C11 -123°; C9-C10-C11-N12 102°; C10-C11-N12-H25 -171° | 1.83 |

CC(C)(C)[C@H]1CCC[C@H](CS(C)(=O)=O)[C@]1(C)OCCl

| conformer | shape | relative energy (kcal/mol) |
| --- | --- | --- |
| 1 | C1-C2-C5-C6 -43°; C8-C9-C10-S11 100°; C9-C10-S11-C12 -178°; C9-C15-O17-C18 71°; C15-O17-C18-Cl19 95°; C2 on C5 equatorial; C10 on C9 axial; C16 on C15 axial; O17 on C15 equatorial | 0.00 |
| 2 | C1-C2-C5-C6 -42°; C8-C9-C10-S11 65°; C9-C10-S11-C12 56°; C9-C15-O17-C18 95°; C15-O17-C18-Cl19 -77°; C2 on C5 equatorial; C10 on C9 axial; C16 on C15 axial; O17 on C15 equatorial | 0.90 |
| 3 | C1-C2-C5-C6 -43°; C8-C9-C10-S11 83°; C9-C10-S11-C12 71°; C9-C15-O17-C18 74°; C15-O17-C18-Cl19 -154°; C2 on C5 equatorial; C10 on C9 axial; C16 on C15 axial; O17 on C15 equatorial | 3.65 |
| 4 | C1-C2-C5-C6 -86°; C8-C9-C10-S11 118°; C9-C10-S11-C12 -68°; C9-C15-O17-C18 168°; C15-O17-C18-Cl19 94°; C2 on C5 axial; C10 on C9 equatorial; C16 on C15 equatorial; O17 on C15 axial | 4.13 |

CC(C)(C)[C@H]1CCC[C@H](CS(C)(=O)=O)[C@@]1(C)OCCl

| conformer | shape | relative energy (kcal/mol) |
| --- | --- | --- |
| 1 | C1-C2-C5-C6 149°; C8-C9-C10-S11 89°; C9-C10-S11-C12 70°; C9-C15-O17-C18 -129°; C15-O17-C18-Cl19 -75°; C2 on C5 axial; C10 on C9 equatorial; C16 on C15 axial; O17 on C15 equatorial | 0.00 |
| 2 | C1-C2-C5-C6 73°; C8-C9-C10-S11 87°; C9-C10-S11-C12 176°; C9-C15-O17-C18 -36°; C15-O17-C18-Cl19 -81° | 0.09 |
| 3 | C1-C2-C5-C6 -172°; C8-C9-C10-S11 75°; C9-C10-S11-C12 164°; C9-C15-O17-C18 -164°; C15-O17-C18-Cl19 96°; C2 on C5 axial; C10 on C9 equatorial; C16 on C15 axial; O17 on C15 equatorial | 0.85 |
| 4 | C1-C2-C5-C6 -92°; C8-C9-C10-S11 90°; C9-C10-S11-C12 173°; C9-C15-O17-C18 -24°; C15-O17-C18-Cl19 -88°; C2 on C5 axial; C10 on C9 equatorial; C16 on C15 axial; O17 on C15 equatorial | 0.95 |
| 5 | C1-C2-C5-C6 -39°; C8-C9-C10-S11 94°; C9-C10-S11-C12 70°; C9-C15-O17-C18 -144°; C15-O17-C18-Cl19 -71°; C2 on C5 axial; C10 on C9 equatorial; C16 on C15 axial; O17 on C15 equatorial | 1.44 |

CC(C)(C)[C@H]1CCC[C@@H](CS(C)(=O)=O)[C@]1(C)OCCl

| conformer | shape | relative energy (kcal/mol) |
| --- | --- | --- |
| 1 | C1-C2-C5-C6 -43°; C8-C9-C10-S11 -91°; C9-C10-S11-C12 -74°; C9-C15-O17-C18 128°; C15-O17-C18-Cl19 -98°; C2 on C5 equatorial; C10 on C9 equatorial; C16 on C15 axial; O17 on C15 equatorial | 0.00 |
| 2 | C1-C2-C5-C6 75°; C8-C9-C10-S11 24°; C9-C10-S11-C12 174°; C9-C15-O17-C18 -64°; C15-O17-C18-Cl19 97°; C2 on C5 equatorial; C10 on C9 equatorial; C16 on C15 axial; O17 on C15 equatorial | 1.61 |
| 3 | C1-C2-C5-C6 54°; C8-C9-C10-S11 -69°; C9-C10-S11-C12 -160°; C9-C15-O17-C18 133°; C15-O17-C18-Cl19 -91°; C2 on C5 equatorial; C10 on C9 equatorial; C16 on C15 axial; O17 on C15 equatorial | 1.84 |
| 4 | C1-C2-C5-C6 77°; C8-C9-C10-S11 21°; C9-C10-S11-C12 172°; C9-C15-O17-C18 -36°; C15-O17-C18-Cl19 -74°; C2 on C5 equatorial; C10 on C9 equatorial; C16 on C15 axial; O17 on C15 equatorial | 3.98 |